Bond strengths, computed (isolated molecules, 298.15 K, some bonds left out, from a machine-learned potential, ±2 kJ/mol)

COCS(=O)(=O)NCN:

| bond | radicals formed | bond dissociation enthalpy (kJ/mol) |
| --- | --- | --- |
| C-S | [CH2]OC + NCN[S](=O)=O | 289 |
| N-S | COC[S](=O)=O + [NH]CN | 310 |
| C-N | [CH2]NS(=O)(=O)COC + [NH2] | 355 |
| C-O | [CH3] + NCNS(=O)(=O)C[O] | 358 |
| C-N | COCS([NH])(=O)=O + [CH2]N | 364 |
| C-O | C[O] + [CH2]S(=O)(=O)NCN | 366 |
| C-H | COCS(=O)(=O)N[CH]N + [H] | 392 |
| C-H | CO[CH]S(=O)(=O)NCN + [H] | 403 |
| C-H | [CH2]OCS(=O)(=O)NCN + [H] | 411 |
| N-H | COCS(=O)(=O)NC[NH] + [H] | 430 |
| N-H | COCS(=O)(=O)[N]CN + [H] | 431 |

COCS(=O)(=O)NCO:

| bond | radicals formed | bond dissociation enthalpy (kJ/mol) |
| --- | --- | --- |
| C-S | [CH2]OC + O=[S](=O)NCO | 298 |
| N-S | COC[S](=O)=O + [NH]CO | 315 |
| C-O | [CH3] + [O]CS(=O)(=O)NCO | 358 |
| C-O | C[O] + [CH2]S(=O)(=O)NCO | 359 |
| C-N | COCS([NH])(=O)=O + [CH2]O | 389 |
| C-H | COCS(=O)(=O)N[CH]O + [H] | 398 |
| C-O | [CH2]NS(=O)(=O)COC + [OH] | 398 |
| C-H | CO[CH]S(=O)(=O)NCO + [H] | 401 |
| C-H | [CH2]OCS(=O)(=O)NCO + [H] | 410 |
| N-H | COCS(=O)(=O)[N]CO + [H] | 444 |
| O-H | COCS(=O)(=O)NC[O] + [H] | 449 |

COCS(=O)(=O)NCOC(C)=O:

| bond | radicals formed | bond dissociation enthalpy (kJ/mol) |
| --- | --- | --- |
| C-S | [CH2]OC + CC(=O)OCN[S](=O)=O | 292 |
| N-S | COC[S](=O)=O + CC(=O)OC[NH] | 319 |
| C-O | [CH3] + CC(=O)OCNS(=O)(=O)C[O] | 355 |
| C-O | C[O] + [CH2]S(=O)(=O)NCOC(C)=O | 359 |
| C-O | [CH2]NS(=O)(=O)COC + CC([O])=O | 369 |
| C-N | COCS([NH])(=O)=O + [CH2]OC(C)=O | 394 |
| C-H | CO[CH]S(=O)(=O)NCOC(C)=O + [H] | 401 |
| C-C | COCS(=O)(=O)NCO[C]=O + [CH3] | 403 |
| C-H | [CH2]C(=O)OCNS(=O)(=O)COC + [H] | 414 |
| C-O | COCS(=O)(=O)NC[O] + C[C]=O | 421 |
| C-H | COCS(=O)(=O)N[CH]OC(C)=O + [H] | 422 |
| N-H | COCS(=O)(=O)[N]COC(C)=O + [H] | 452 |

COCS(=O)(=O)NCS:

| bond | radicals formed | bond dissociation enthalpy (kJ/mol) |
| --- | --- | --- |
| C-S | [CH2]NS(=O)(=O)COC + [SH] | 288 |
| C-S | [CH2]OC + O=[S](=O)NCS | 290 |
| N-S | COC[S](=O)=O + [NH]CS | 300 |
| C-N | COCS([NH])(=O)=O + [CH2]S | 347 |
| C-O | C[O] + [CH2]S(=O)(=O)NCS | 355 |
| C-O | [CH3] + [O]CS(=O)(=O)NCS | 357 |
| S-H | COCS(=O)(=O)NC[S] + [H] | 363 |
| C-H | COCS(=O)(=O)N[CH]S + [H] | 386 |
| C-H | CO[CH]S(=O)(=O)NCS + [H] | 401 |
| C-H | [CH2]OCS(=O)(=O)NCS + [H] | 405 |
| N-H | COCS(=O)(=O)[N]CS + [H] | 438 |

COCS(=O)(=O)NCS(C)(=O)=O:

| bond | radicals formed | bond dissociation enthalpy (kJ/mol) |
| --- | --- | --- |
| C-S | [CH2]NS(=O)(=O)COC + C[S](=O)=O | 276 |
| C-S | [CH2]OC + CS(=O)(=O)CN[S](=O)=O | 296 |
| C-S | COCS(=O)(=O)NC[S](=O)=O + [CH3] | 299 |
| N-S | COC[S](=O)=O + CS(=O)(=O)C[NH] | 307 |
| C-O | [CH3] + CS(=O)(=O)CNS(=O)(=O)C[O] | 357 |
| C-O | C[O] + [CH2]S(=O)(=O)NCS(C)(=O)=O | 358 |
| C-N | COCS([NH])(=O)=O + [CH2]S(C)(=O)=O | 385 |
| C-H | COCS(=O)(=O)N[CH]S(C)(=O)=O + [H] | 393 |
| C-H | CO[CH]S(=O)(=O)NCS(C)(=O)=O + [H] | 399 |
| C-H | [CH2]OCS(=O)(=O)NCS(C)(=O)=O + [H] | 412 |
| C-H | [CH2]S(=O)(=O)CNS(=O)(=O)COC + [H] | 435 |
| N-H | COCS(=O)(=O)[N]CS(C)(=O)=O + [H] | 436 |

COCS(=O)(=O)NCSC:

| bond | radicals formed | bond dissociation enthalpy (kJ/mol) |
| --- | --- | --- |
| C-S | [CH2]NS(=O)(=O)COC + C[S] | 287 |
| C-S | [CH2]OC + CSCN[S](=O)=O | 291 |
| N-S | COC[S](=O)=O + CSC[NH] | 307 |
| C-S | COCS(=O)(=O)NC[S] + [CH3] | 313 |
| C-N | COCS([NH])(=O)=O + [CH2]SC | 348 |
| C-O | [CH3] + CSCNS(=O)(=O)C[O] | 358 |
| C-O | C[O] + [CH2]S(=O)(=O)NCSC | 358 |
| C-H | COCS(=O)(=O)N[CH]SC + [H] | 388 |
| C-H | [CH2]SCNS(=O)(=O)COC + [H] | 397 |
| C-H | CO[CH]S(=O)(=O)NCSC + [H] | 402 |
| C-H | [CH2]OCS(=O)(=O)NCSC + [H] | 409 |
| N-H | COCS(=O)(=O)[N]CSC + [H] | 429 |

COCS(=O)(=O)NCc1ccccc1:

| bond | radicals formed | bond dissociation enthalpy (kJ/mol) |
| --- | --- | --- |
| C-S | [CH2]OC + O=[S](=O)NCc1ccccc1 | 290 |
| N-S | COC[S](=O)=O + [NH]Cc1ccccc1 | 312 |
| C-N | COCS([NH])(=O)=O + [CH2]c1ccccc1 | 329 |
| C-O | [CH3] + [O]CS(=O)(=O)NCc1ccccc1 | 355 |
| C-H | COCS(=O)(=O)N[CH]c1ccccc1 + [H] | 357 |
| C-O | C[O] + [CH2]S(=O)(=O)NCc1ccccc1 | 360 |
| C-H | CO[CH]S(=O)(=O)NCc1ccccc1 + [H] | 405 |
| C-C | [CH2]NS(=O)(=O)COC + [c]1ccccc1 | 411 |
| C-H | [CH2]OCS(=O)(=O)NCc1ccccc1 + [H] | 412 |
| N-H | COCS(=O)(=O)[N]Cc1ccccc1 + [H] | 430 |
| C-H | COCS(=O)(=O)NCc1c[c]ccc1 + [H] | 472 |
| C-H | COCS(=O)(=O)NCc1cc[c]cc1 + [H] | 473 |
| C-H | COCS(=O)(=O)NCc1[c]cccc1 + [H] | 475 |

CS(=O)(=O)CNS(=O)(=O)CBr:

| bond | radicals formed | bond dissociation enthalpy (kJ/mol) |
| --- | --- | --- |
| C-S | C[S](=O)=O + [CH2]NS(=O)(=O)CBr | 279 |
| C-Br | [CH2]S(=O)(=O)NCS(C)(=O)=O + [Br] | 287 |
| C-S | CS(=O)(=O)CN[S](=O)=O + [CH2]Br | 300 |
| C-S | [CH3] + O=[S](=O)CNS(=O)(=O)CBr | 307 |
| N-S | CS(=O)(=O)C[NH] + O=[S](=O)CBr | 323 |
| C-N | [CH2]S(C)(=O)=O + [NH]S(=O)(=O)CBr | 389 |
| C-H | CS(=O)(=O)[CH]NS(=O)(=O)CBr + [H] | 398 |
| C-H | CS(=O)(=O)CNS(=O)(=O)[CH]Br + [H] | 415 |
| C-H | [CH2]S(=O)(=O)CNS(=O)(=O)CBr + [H] | 438 |
| N-H | CS(=O)(=O)C[N]S(=O)(=O)CBr + [H] | 439 |